Conformers, calculated (gas phase, atoms numbered as in the SMILES, hydrogens last, ±0.4 kJ/mol):

C[C@H](O[C@@H](O)c1ccc(/C=N/c2cnc[nH]2)cc1CN)N(C)C

conformer	shape	energy above the lowest (kJ/mol)
1	C1-C2-O3-C4 168°; C2-O3-C4-O5 81°; O3-C4-O5-H29 -55°; O3-C4-C6-C7 -122°; C8-C9-C10-N11 2°; hydrogen bond O5-H···N21 2.01 Å	0.00
2	C1-C2-O3-C4 89°; C2-O3-C4-O5 73°; O3-C4-O5-H29 66°; O3-C4-C6-C7 -19°; C8-C9-C10-N11 0°	0.06
3	C1-C2-O3-C4 141°; C2-O3-C4-O5 -71°; O3-C4-O5-H29 -60°; O3-C4-C6-C7 -108°; C8-C9-C10-N11 177°	6.47
4	C1-C2-O3-C4 166°; C2-O3-C4-O5 169°; O3-C4-O5-H29 -58°; O3-C4-C6-C7 126°; C8-C9-C10-N11 -178°	11.94
5	C1-C2-O3-C4 84°; C2-O3-C4-O5 152°; O3-C4-O5-H29 -57°; O3-C4-C6-C7 -57°; C8-C9-C10-N11 179°	16.62

C[C@H](O[C@@H](O)c1ccc(/C=N\c2cnc[nH]2)cc1CN)N(C)C

conformer	shape	energy above the lowest (kJ/mol)
1	C1-C2-O3-C4 167°; C2-O3-C4-O5 77°; O3-C4-O5-H29 -51°; O3-C4-C6-C7 -118°; C8-C9-C10-N11 -133°; hydrogen bond O5-H···N21 1.97 Å	0.00
2	C1-C2-O3-C4 167°; C2-O3-C4-O5 76°; O3-C4-O5-H29 -51°; O3-C4-C6-C7 -119°; C8-C9-C10-N11 -62°; hydrogen bond O5-H···N21 1.95 Å	2.99
3	C1-C2-O3-C4 95°; C2-O3-C4-O5 68°; O3-C4-O5-H29 60°; O3-C4-C6-C7 71°; C8-C9-C10-N11 -81°; hydrogen bond O5-H···N20 1.82 Å	4.01
4	C1-C2-O3-C4 89°; C2-O3-C4-O5 68°; O3-C4-O5-H29 54°; O3-C4-C6-C7 -122°; C8-C9-C10-N11 -138°; hydrogen bond N20-H···O3 2.24 Å	7.73
5	C1-C2-O3-C4 178°; C2-O3-C4-O5 -17°; O3-C4-O5-H29 60°; O3-C4-C6-C7 -123°; C8-C9-C10-N11 127°; hydrogen bond O5-H···N21 2.01 Å; hydrogen bond N20-H···O3 2.29 Å	10.26

C[C@H](O[C@]1(C#N)S[C@@]1(O)CCO)N(C)C

conformer	shape	energy above the lowest (kJ/mol)
1	C1-C2-O3-C4 179°; C2-O3-C4-C5 82°; S7-C8-O9-H20 -61°; S7-C8-C10-C11 162°; C8-C10-C11-O12 76°; hydrogen bond O9-H···O3 2.05 Å; hydrogen bond O12-H···O9 2.09 Å	0.00
2	C1-C2-O3-C4 179°; C2-O3-C4-C5 82°; S7-C8-O9-H20 -61°; S7-C8-C10-C11 -79°; C8-C10-C11-O12 -72°; hydrogen bond O9-H···O3 2.05 Å; hydrogen bond O12-H···O9 2.10 Å	0.52
3	C1-C2-O3-C4 104°; C2-O3-C4-C5 66°; S7-C8-O9-H20 -60°; S7-C8-C10-C11 163°; C8-C10-C11-O12 76°; hydrogen bond O9-H···O3 2.06 Å; hydrogen bond O12-H···O9 2.09 Å	2.47
4	C1-C2-O3-C4 106°; C2-O3-C4-C5 70°; S7-C8-O9-H20 -62°; S7-C8-C10-C11 -76°; C8-C10-C11-O12 -180°; hydrogen bond O9-H···O3 2.06 Å	9.64
5	C1-C2-O3-C4 105°; C2-O3-C4-C5 68°; S7-C8-O9-H20 -61°; S7-C8-C10-C11 -75°; C8-C10-C11-O12 179°; hydrogen bond O9-H···O3 2.06 Å	10.29

C[C@H](O[C@]1(C(C)(C)F)CCCNC1)/C(C=O)=N\c1nc[nH]c1N

conformer	shape	energy above the lowest (kJ/mol)
1	C1-C2-O3-C4 130°; C2-O3-C4-C5 -87°; O3-C4-C5-C6 -53°; C1-C2-C14-C15 -110°; C2-C14-C15-O16 3°; O3 on C4 axial; C5 on C4 equatorial	0.00
2	C1-C2-O3-C4 130°; C2-O3-C4-C5 173°; O3-C4-C5-C6 60°; C1-C2-C14-C15 -97°; C2-C14-C15-O16 5°; O3 on C4 axial; C5 on C4 equatorial	7.94
3	C1-C2-O3-C4 132°; C2-O3-C4-C5 99°; O3-C4-C5-C6 -71°; C1-C2-C14-C15 -103°; C2-C14-C15-O16 1°; O3 on C4 axial; C5 on C4 equatorial	8.38
4	C1-C2-O3-C4 134°; C2-O3-C4-C5 172°; O3-C4-C5-C6 -47°; C1-C2-C14-C15 -104°; C2-C14-C15-O16 2°; O3 on C4 equatorial; C5 on C4 axial	19.39
5	C1-C2-O3-C4 136°; C2-O3-C4-C5 88°; O3-C4-C5-C6 -77°; C1-C2-C14-C15 85°; C2-C14-C15-O16 173°; O3 on C4 axial; C5 on C4 equatorial	30.15